## Isomers of C3H4FN3O2 (calculated, isolated molecules, 298.15 K, ±1.7 kJ/mol)

isomer: ΔH relative to the lowest isomer listed (kJ/mol)
- N#C[C@@](N)(CF)[N+](=O)[O-]: 147.2
- FCOCc1nnon1: 129.7
- N#C[C@@](N)(F)C[N+](=O)[O-]: 126.3
- [N-]=[N+]=NCC(=O)OCF: 0.0